## Computed bonds broken and formed (isolated molecules, 298.15 K, bond dissociation enthalpies in kcal/mol, machine-learned potential, ±0.5 kcal/mol)

NCC1CCCOC1 + chlorine (ClCl) -> NCCl + ClC1CCCOC1; broken C-C in NCC1CCCOC1 82.7, Cl-Cl in chlorine (ClCl) 57.8; formed C-Cl in NCCl 81.9, C-Cl in ClC1CCCOC1 86.8; ΔH 140.5 - 168.7 = -28.2 kcal/mol